**Computed reaction thermochemistry (isolated molecules, 298.15 K, machine-learned potential, ±0.6 kcal/mol)**

reaction: type; reaction enthalpy (kcal/mol)
CC(C)C1CCCO1 + chlorine, ClCl = CC(C)C1CC(Cl)CO1 + hydrogen chloride, Cl: chlorination of a saturated carbon; -30.5
CC(C)C1CCCO1 + methane, C = CC1CCCO1 + propane, CCC: exchange of groups with methane; 4.3
CN(C)C1CCCO1 + chlorine, ClCl = CN(C)C1OCCC1Cl + hydrogen chloride, Cl: chlorination of a saturated carbon; -28.7
CN(C)C1CCCO1 + chlorine, ClCl = CN(C)C1CCC(Cl)O1 + hydrogen chloride, Cl: chlorination of a saturated carbon; -35.7
COC1CCCO1 + chlorine, ClCl = COC1CCC(Cl)O1 + hydrogen chloride, Cl: chlorination of a saturated carbon; -34.2
COC1CCCO1 + chlorine, ClCl = COC1OCCC1Cl + hydrogen chloride, Cl: chlorination of a saturated carbon; -29.7
COc1ccc(C2CCCO2)cc1 + chlorine, ClCl = COc1ccc(C2OCCC2Cl)cc1 + hydrogen chloride, Cl: chlorination of a saturated carbon; -30.8
COc1ccc(C2CCCO2)cc1 + nitric acid, O[N+](=O)[O-] = COc1ccc(C2CCCO2)c([N+](=O)[O-])c1 + water, O: nitration of the aromatic ring with nitric acid; -29.3